Computed proton affinities of CC#CCC(=C=O)CO (isolated molecules, 298.15 K, from a machine-learned potential, ±2 kJ/mol):

{"ion_formed": "CC#CCC(=C=O)C[OH2+]", "atom": "O", "proton_affinity_kj_per_mol": 833}
{"ion_formed": "CC#CCC(=C=[OH+])CO", "atom": "O", "proton_affinity_kj_per_mol": 725}